**Enthalpies of isomers of C10H10ClF3O4S (calculated, isolated molecules, 298.15 K, ±0.04 eV)**

isomer: enthalpy above the lowest of these (eV)
CCS(=O)(=O)c1cc(Cl)cc(OCOC(F)(F)F)c1: 0.000
C#C[C@]1(C(=O)OC)O[C@H](Cl)[C@H](SC)[C@H]1OC(F)(F)F: 1.644